## Reaction enthalpies from bond strengths (calculated, isolated molecules, 298.15 K, bond dissociation enthalpies in kJ/mol, ±2 kJ/mol)

CC(=O)CC(O)C(N)=O + water, O -> methanol, CO + NC(=O)C(O)CC=O
Broken: C-C in CC(=O)CC(O)C(N)=O 363.1, O-H in water, O 496.4
Formed: C-O in methanol, CO 384.1, C-H in NC(=O)C(O)CC=O 379.6
ΔH = 859.5 - 763.7 = 95.8 kJ/mol

CC(=O)CC(O)C=O + chlorine, ClCl -> acetyl chloride, CC(=O)Cl + O=CC(O)CCl
Broken: C-C in CC(=O)CC(O)C=O 355.3, Cl-Cl in chlorine, ClCl 242.0
Formed: C-Cl in acetyl chloride, CC(=O)Cl 352.4, C-Cl in O=CC(O)CCl 351.7
ΔH = 597.3 - 704.1 = -106.8 kJ/mol